## Tautomers (calculated, isolated molecules, 298.15 K, ±2 kJ/mol)

{"tautomer_a": "N#CC(=N)C(O)OC=C(N)O", "tautomer_b": "N#CC(N)C(=O)OCC(N)=O", "delta_h_a_to_b_kj_per_mol": -180, "delta_g_a_to_b_kj_per_mol": -181, "b_at_equilibrium": ">99"}
{"tautomer_a": "N#CC(N)=C(O)OCC(=N)O", "tautomer_b": "N#CC(N)C(=O)OCC(N)=O", "delta_h_a_to_b_kj_per_mol": -124, "delta_g_a_to_b_kj_per_mol": -129, "b_at_equilibrium": ">99"}
{"tautomer_a": "N#CC(N)C(=O)OCC(=N)O", "tautomer_b": "N#CC(N)C(=O)OCC(N)=O", "delta_h_a_to_b_kj_per_mol": -55, "delta_g_a_to_b_kj_per_mol": -56, "b_at_equilibrium": ">99"}
{"tautomer_a": "N#CC(N)=C(O)OC=C(N)O", "tautomer_b": "N#CC(N)C(=O)OCC(N)=O", "delta_h_a_to_b_kj_per_mol": -178, "delta_g_a_to_b_kj_per_mol": -180, "b_at_equilibrium": ">99"}
{"tautomer_a": "N#CC(N)=C(O)OCC1CC1", "tautomer_b": "N#CC(N)C(=O)OCC1CC1", "delta_h_a_to_b_kj_per_mol": -59, "delta_g_a_to_b_kj_per_mol": -59, "b_at_equilibrium": ">99"}
{"tautomer_a": "N#CC(=N)C(O)OCC1CC1", "tautomer_b": "N#CC(N)C(=O)OCC1CC1", "delta_h_a_to_b_kj_per_mol": -85, "delta_g_a_to_b_kj_per_mol": -84, "b_at_equilibrium": ">99"}
{"tautomer_a": "N#CC(=N)C(O)OCC=O", "tautomer_b": "N#CC(N)C(=O)OCC=O", "delta_h_a_to_b_kj_per_mol": -80, "delta_g_a_to_b_kj_per_mol": -83, "b_at_equilibrium": ">99"}
{"tautomer_a": "N#CC(N)=C(O)OCC=O", "tautomer_b": "N#CC(N)C(=O)OCC=O", "delta_h_a_to_b_kj_per_mol": -67, "delta_g_a_to_b_kj_per_mol": -70, "b_at_equilibrium": ">99"}
{"tautomer_a": "N#CC(=N)C(O)OC=CO", "tautomer_b": "N#CC(N)C(=O)OCC=O", "delta_h_a_to_b_kj_per_mol": -105, "delta_g_a_to_b_kj_per_mol": -106, "b_at_equilibrium": ">99"}
{"tautomer_a": "N#CC(N)C(=O)OC=CO", "tautomer_b": "N#CC(N)C(=O)OCC=O", "delta_h_a_to_b_kj_per_mol": -32, "delta_g_a_to_b_kj_per_mol": -32, "b_at_equilibrium": ">99"}
{"tautomer_a": "N#CC(N)=C(O)OCCO", "tautomer_b": "N#CC(N)C(=O)OCCO", "delta_h_a_to_b_kj_per_mol": -64, "delta_g_a_to_b_kj_per_mol": -63, "b_at_equilibrium": ">99"}
{"tautomer_a": "N#CC(=N)C(O)OCCO", "tautomer_b": "N#CC(N)C(=O)OCCO", "delta_h_a_to_b_kj_per_mol": -80, "delta_g_a_to_b_kj_per_mol": -81, "b_at_equilibrium": ">99"}
{"tautomer_a": "N#CC(=N)C(O)OCN", "tautomer_b": "N#CC(N)C(=O)OCN", "delta_h_a_to_b_kj_per_mol": -86, "delta_g_a_to_b_kj_per_mol": -87, "b_at_equilibrium": ">99"}
{"tautomer_a": "N#CC(N)=C(O)OCN", "tautomer_b": "N#CC(N)C(=O)OCN", "delta_h_a_to_b_kj_per_mol": -73, "delta_g_a_to_b_kj_per_mol": -73, "b_at_equilibrium": ">99"}
{"tautomer_a": "N#CC(N)=C(O)OCS", "tautomer_b": "N#CC(N)C(=O)OCS", "delta_h_a_to_b_kj_per_mol": -57, "delta_g_a_to_b_kj_per_mol": -58, "b_at_equilibrium": ">99"}
{"tautomer_a": "N#CC(=N)C(O)OCS", "tautomer_b": "N#CC(N)C(=O)OCS", "delta_h_a_to_b_kj_per_mol": -85, "delta_g_a_to_b_kj_per_mol": -86, "b_at_equilibrium": ">99"}
{"tautomer_a": "N#CC(N)=C(O)OCc1ccccc1", "tautomer_b": "N#CC(N)C(=O)OCc1ccccc1", "delta_h_a_to_b_kj_per_mol": -55, "delta_g_a_to_b_kj_per_mol": -57, "b_at_equilibrium": ">99"}
{"tautomer_a": "N#CC(=N)C(O)OCc1ccccc1", "tautomer_b": "N#CC(N)C(=O)OCc1ccccc1", "delta_h_a_to_b_kj_per_mol": -86, "delta_g_a_to_b_kj_per_mol": -88, "b_at_equilibrium": ">99"}
{"tautomer_a": "N#CCOC(O)C(=N)Br", "tautomer_b": "N#CCOC(=O)C(N)Br", "delta_h_a_to_b_kj_per_mol": -96, "delta_g_a_to_b_kj_per_mol": -98, "b_at_equilibrium": ">99"}
{"tautomer_a": "N#CCOC(O)=C(N)Br", "tautomer_b": "N#CCOC(=O)C(N)Br", "delta_h_a_to_b_kj_per_mol": -105, "delta_g_a_to_b_kj_per_mol": -106, "b_at_equilibrium": ">99"}
{"tautomer_a": "N#CCOC(O)=C(N)C#N", "tautomer_b": "N#CCOC(=O)C(N)C#N", "delta_h_a_to_b_kj_per_mol": -72, "delta_g_a_to_b_kj_per_mol": -72, "b_at_equilibrium": ">99"}
{"tautomer_a": "N#CCOC(O)C(=N)C#N", "tautomer_b": "N#CCOC(=O)C(N)C#N", "delta_h_a_to_b_kj_per_mol": -72, "delta_g_a_to_b_kj_per_mol": -73, "b_at_equilibrium": ">99"}
{"tautomer_a": "N#CCOC(O)C(=N)C(=O)O", "tautomer_b": "N#CCOC(=O)C(N)C(=O)O", "delta_h_a_to_b_kj_per_mol": -77, "delta_g_a_to_b_kj_per_mol": -78, "b_at_equilibrium": ">99"}
{"tautomer_a": "N#CCOC(=O)C(=N)C(O)O", "tautomer_b": "N#CCOC(=O)C(N)C(=O)O", "delta_h_a_to_b_kj_per_mol": -93, "delta_g_a_to_b_kj_per_mol": -91, "b_at_equilibrium": ">99"}
{"tautomer_a": "N#CCOC(O)=C(N)C(=O)O", "tautomer_b": "N#CCOC(=O)C(N)C(=O)O", "delta_h_a_to_b_kj_per_mol": -49, "delta_g_a_to_b_kj_per_mol": -51, "b_at_equilibrium": ">99"}
{"tautomer_a": "N#CCOC(=O)C(N)=C(O)O", "tautomer_b": "N#CCOC(=O)C(N)C(=O)O", "delta_h_a_to_b_kj_per_mol": -20, "delta_g_a_to_b_kj_per_mol": -23, "b_at_equilibrium": ">99"}
{"tautomer_a": "N#CCOC(O)=C(N)C(F)(F)F", "tautomer_b": "N#CCOC(=O)C(N)C(F)(F)F", "delta_h_a_to_b_kj_per_mol": -88, "delta_g_a_to_b_kj_per_mol": -86, "b_at_equilibrium": ">99"}
{"tautomer_a": "N#CCOC(O)C(=N)C(F)(F)F", "tautomer_b": "N#CCOC(=O)C(N)C(F)(F)F", "delta_h_a_to_b_kj_per_mol": -88, "delta_g_a_to_b_kj_per_mol": -89, "b_at_equilibrium": ">99"}
{"tautomer_a": "N#CCOC(=O)C(=N)C(N)O", "tautomer_b": "N#CCOC(=O)C(N)C(N)=O", "delta_h_a_to_b_kj_per_mol": -98, "delta_g_a_to_b_kj_per_mol": -97, "b_at_equilibrium": ">99"}
{"tautomer_a": "N#CCOC(O)C(=N)C(=N)O", "tautomer_b": "N#CCOC(=O)C(N)C(N)=O", "delta_h_a_to_b_kj_per_mol": -132, "delta_g_a_to_b_kj_per_mol": -136, "b_at_equilibrium": ">99"}
{"tautomer_a": "N#CCOC(=O)C(N)C(=N)O", "tautomer_b": "N#CCOC(=O)C(N)C(N)=O", "delta_h_a_to_b_kj_per_mol": -57, "delta_g_a_to_b_kj_per_mol": -58, "b_at_equilibrium": ">99"}
{"tautomer_a": "N#CCOC(O)=C(N)C(=N)O", "tautomer_b": "N#CCOC(=O)C(N)C(N)=O", "delta_h_a_to_b_kj_per_mol": -119, "delta_g_a_to_b_kj_per_mol": -120, "b_at_equilibrium": ">99"}